Computed tautomeric equilibria (gas phase, 298.15 K, ±1.7 kJ/mol)

tautomer A,tautomer B,ΔH (A to B) (kJ/mol),ΔG (A to B) (kJ/mol)
Nc1ccc(N)o1,N=C1CCC(=N)O1,-42,-40
Nc1ccc(N)o1,N=C1CC=C(N)O1,-4,-4
O=C(O)c1ccc(C2CC2)o1,OC(O)=c1ccc(=C2CC2)o1,195,189
O=C(O)c1ccc(C2CC2)o1,O=C(O)C1C=CC(=C2CC2)O1,118,117